## Geometry (calculated, gas phase, Å, at the energy minimum)

### O[SiH2]Cc1ccc(C(F)(F)F)cc1, C8H9F3OSi

22
O[SiH2]Cc1ccc(C(F)(F)F)cc1
C 0.7916 -0.9945 -1.3660
C 0.5248 0.2416 1.1059
C -0.5241 -0.5438 0.6197
H -1.1745 -1.7644 -1.0220
H 0.8985 -1.4799 -2.3249
H -2.2789 -1.6351 1.1987
C -0.3730 -1.1535 -0.6279
C 1.8264 -0.2140 -0.8630
F 4.1454 0.1782 -0.9086
H -3.3286 0.4834 -0.5456
O -2.3122 2.1699 1.1156
C -1.8060 -0.6692 1.3873
H -4.2026 0.6738 1.7071
H -1.5396 2.3905 0.5953
H 0.4273 0.7191 2.0720
Si -2.9882 0.6949 0.8774
F 2.9620 1.0994 -2.4490
C 3.0643 0.0054 -1.6771
C 1.6934 0.4062 0.3740
H -1.6231 -0.5931 2.4602
H 2.5016 1.0060 0.7671
F 3.3157 -1.0211 -2.4962

Rotational constants (GHz): 1.722, 0.306, 0.295

### SC[SiH2]c1cccs1, C5H8S2Si

16
SC[SiH2]c1cccs1
C -1.1911 -1.4428 -1.8152
C -0.2311 -0.4495 -1.4907
S -0.6196 2.6763 0.9665
H 2.4955 -0.2953 1.3634
H -1.7090 -1.5034 -2.7595
C 0.2982 -0.5842 -0.2256
H 1.3554 2.3818 2.2180
H -2.0466 -3.1755 -0.7607
C -1.3867 -2.3249 -0.7889
H 2.1996 1.3203 -0.4231
Si 1.5197 0.5247 0.6147
C 0.6391 1.6704 1.8048
S -0.4048 -1.9461 0.5552
H 0.1963 1.1270 2.6392
H -1.1822 1.6817 0.2675
H 0.0676 0.3395 -2.1655

Rotational constants (GHz): 2.119, 0.732, 0.666